**Computed enthalpies of homolysis (gas phase, 298.15 K, ±0.02 eV)**

NC(=O)COCC1CCC1

| bond | radicals formed | enthalpy of homolysis (eV) |
| --- | --- | --- |
| C-O | [CH2]C(N)=O + [O]CC1CCC1 | 3.589 |
| C-C | N[C]=O + [CH2]OCC1CCC1 | 3.687 |
| C-O | NC(=O)C[O] + [CH2]C1CCC1 | 3.688 |
| C-C | [CH2]OCC(N)=O + [CH]1CCC1 | 3.839 |
| C-H | NC(=O)[CH]OCC1CCC1 + [H] | 3.857 |
| C-H | NC(=O)CO[CH]C1CCC1 + [H] | 4.109 |
| C-H | NC(=O)COC[C]1CCC1 + [H] | 4.312 |
| C-H | NC(=O)COCC1C[CH]C1 + [H] | 4.327 |
| C-H | NC(=O)COCC1[CH]CC1 + [H] | 4.350 |
| C-N | [NH2] + O=[C]COCC1CCC1 | 4.374 |
| N-H | [NH]C(=O)COCC1CCC1 + [H] | 5.028 |

OCc1c[nH]c(C2CC2)n1

| bond | radicals formed | enthalpy of homolysis (eV) |
| --- | --- | --- |
| C-H | O[CH]c1c[nH]c(C2CC2)n1 + [H] | 3.600 |
| C-O | [OH] + [CH2]c1c[nH]c(C2CC2)n1 | 3.603 |
| N-H | OCC1=C[N]C(C2CC2)=N1 + [H] | 3.838 |
| C-H | OCc1c[nH]c([C]2CC2)n1 + [H] | 4.338 |
| O-H | [O]Cc1c[nH]c(C2CC2)n1 + [H] | 4.580 |
| C-C | [CH2]O + [c]1c[nH]c(C2CC2)n1 | 4.607 |
| C-H | OCc1c[nH]c(C2[CH]C2)n1 + [H] | 4.720 |
| C-C | OCc1c[nH][c]n1 + [CH]1CC1 | 5.197 |
| C-H | OCc1[c][nH]c(C2CC2)n1 + [H] | 5.235 |

CC(=O)OC1CCCC(c2ccccc2)N1

| bond | radicals formed | enthalpy of homolysis (eV) |
| --- | --- | --- |
| C-H | CC(=O)OC1CCC[C](c2ccccc2)N1 + [H] | 3.563 |
| C-O | CC([O])=O + [CH]1CCCC(c2ccccc2)N1 | 3.872 |
| C-C | [CH3] + O=[C]OC1CCCC(c2ccccc2)N1 | 4.006 |
| C-H | CC(=O)O[C]1CCCC(c2ccccc2)N1 + [H] | 4.185 |
| C-C | CC(=O)OC1CCC[CH]N1 + [c]1ccccc1 | 4.209 |
| C-H | [CH2]C(=O)OC1CCCC(c2ccccc2)N1 + [H] | 4.265 |
| N-H | CC(=O)OC1CCCC(c2ccccc2)[N]1 + [H] | 4.305 |
| C-H | CC(=O)OC1C[CH]CC(c2ccccc2)N1 + [H] | 4.312 |
| C-H | CC(=O)OC1CC[CH]C(c2ccccc2)N1 + [H] | 4.373 |
| C-H | CC(=O)OC1[CH]CCC(c2ccccc2)N1 + [H] | 4.380 |
| C-O | C[C]=O + [O]C1CCCC(c2ccccc2)N1 | 4.406 |
| C-H | CC(=O)OC1CCCC(c2[c]cccc2)N1 + [H] | 4.882 |
| C-H | CC(=O)OC1CCCC(c2c[c]ccc2)N1 + [H] | 4.882 |
| C-H | CC(=O)OC1CCCC(c2cc[c]cc2)N1 + [H] | 4.893 |